Calculated vibrations of O[C@H](c1ccc2cc(C(F)F)ccc2c1)[C@H]1CCC[C@H]2CCC[C@H]21, C21H24F2O (isolated molecules, harmonic):

Frequencies (harmonic, cm-1): 19, 22, 30, 46, 74, 103, 124, 139, 160, 176, 181, 187, 202, 248, 258, 284, 316, 317, 338, 346, 373, 399, 417, 441, 473, 487, 497, 508, 527, 546, 563, 599, 626, 638, 664, 672, 718, 765, 774, 790, 796, 803, 822, 831, 844, 876, 880, 896, 911, 914, 922, 924, 937, 959, 979, 980, 984, 987, 1002, 1022, 1042, 1057, 1073, 1080, 1101, 1112, 1114, 1120, 1145, 1156, 1164, 1175, 1183, 1195, 1210, 1215, 1231, 1231, 1250, 1265, 1276, 1284, 1291, 1298, 1301, 1312, 1324, 1333, 1344, 1347, 1359, 1363, 1377, 1382, 1386, 1388, 1404, 1407, 1410, 1419, 1424, 1430, 1444, 1491, 1493, 1495, 1501, 1510, 1525, 1530, 1543, 1624, 1658, 1686, 3000, 3014, 3018, 3021, 3031, 3032, 3036, 3037, 3048, 3066, 3069, 3072, 3074, 3082, 3084, 3090, 3114, 3169, 3178, 3187, 3188, 3198, 3200, 3839
Zero-point energy: 1075 kJ/mol
Entropy at 298.15 K (vibrations below 60 cm^-1 counted as 60): 614.3 J/(mol K)
Rotational constants (GHz): 0.552, 0.100, 0.096